Distorted molecules: computed positions (Å) and forces (meV/Å, ±9); atoms in the order of the SMILES, hydrogens last

**C[S@@](=O)C1C=C1**

Energy above the relaxed shape: 2622 meV

12
positions, forces
C -1.372 -0.533 1.172 -1505 -562 -868
S -0.354 0.757 0.639 4622 -204 6552
O 0.827 0.526 2.145 -2713 1220 -3268
C 0.703 -0.069 -0.431 -239 -289 -1473
C 0.324 0.352 -1.818 585 -234 -1176
C 1.460 0.795 -1.386 -153 57 -176
H -0.903 -1.508 1.292 377 377 -63
H -1.934 -0.277 2.067 205 279 -125
H -2.022 -0.514 0.299 -942 -927 134
H 1.036 -1.081 -0.200 -252 289 361
H -0.408 0.260 -2.597 50 -50 -33
H 2.370 1.345 -1.529 -34 42 133

**Cc1ccc(/C=C/[C@@H]2C[C@H]2S(C)(=O)=O)cc1**

Energy above the relaxed shape: 267 meV

32
positions, forces
C 5.604 1.479 -0.471 -11 3 34
C 4.231 0.902 -0.276 26 1 7
C 3.856 0.306 0.923 24 0 11
C 2.579 -0.217 1.093 -14 -15 32
C 1.631 -0.158 0.072 -2 1 26
C 0.294 -0.709 0.311 37 15 13
C -0.762 -0.633 -0.507 36 -134 -15
C -2.076 -1.210 -0.179 -388 654 -671
C -2.979 -1.730 -1.261 131 1043 121
C -3.307 -0.363 -0.623 -472 -5592 3060
S -4.683 -0.441 0.515 409 547 -583
C -4.213 0.730 1.748 -48 -15 83
O -4.746 -1.735 1.132 190 59 -176
O -5.823 0.082 -0.178 -166 -24 54
C 2.012 0.435 -1.138 7 9 -32
C 3.285 0.953 -1.305 -22 -3 0
H 6.234 1.294 0.397 -12 -3 -17
H 6.091 1.043 -1.343 6 -4 -10
H 5.554 2.556 -0.627 3 0 -7
H 4.570 0.247 1.735 -16 3 -18
H 2.310 -0.676 2.037 8 12 -24
H 0.167 -1.220 1.261 4 -2 0
H -0.685 -0.124 -1.462 6 -10 7
H -2.149 -1.733 0.766 -134 155 50
H -3.592 -2.584 -1.016 -149 150 27
H -2.645 -1.657 -2.285 92 -119 -5
H -3.205 0.489 -1.122 448 3289 -1987
H -3.305 0.388 2.237 7 -1 6
H -4.069 1.700 1.279 -9 -32 -9
H -5.038 0.772 2.456 8 12 18
H 1.313 0.485 -1.962 3 1 5
H 3.555 1.404 -2.252 2 0 1

**C=CCN([SiH3])C(=O)O**

Energy above the relaxed shape: 187 meV

17
positions, forces
C 1.608 -0.979 1.030 1150 -815 -441
C 0.813 -0.172 1.674 -1911 1845 978
C -0.394 0.596 1.066 898 -584 -19
N -0.615 0.299 -0.373 1102 987 1544
Si -1.508 -1.059 -0.974 152 -422 -273
C 0.089 1.021 -1.284 -1684 -161 -1726
O -0.033 0.801 -2.487 458 -272 528
O 0.749 2.086 -0.846 570 170 655
H 2.427 -1.466 1.538 -9 -27 18
H 1.530 -1.160 -0.025 -174 -82 -331
H 0.954 0.029 2.752 -58 -213 -670
H -0.254 1.681 1.215 -45 -521 -198
H -1.284 0.308 1.621 -112 -37 -55
H -2.570 -0.623 -1.877 -179 21 -35
H -0.617 -2.013 -1.661 -76 26 41
H -2.035 -1.678 0.253 -111 4 11
H 1.127 2.470 -1.644 31 83 -28

**O=C(O)[C@@H](CS)c1ccc(Cl)cc1**

Energy above the relaxed shape: 2127 meV

22
positions, forces
O 2.786 0.364 -0.311 2733 819 -4366
C 2.026 0.266 0.565 -2378 1971 -802
O 2.298 -0.374 1.588 1588 -3744 5703
C 0.688 0.873 0.613 -3782 239 -1200
C 0.540 2.146 -0.266 1839 -1507 -481
S 1.563 3.494 0.316 -1014 1082 572
C -0.456 -0.215 0.147 6434 3076 -1916
C -0.182 -0.786 -1.110 -3110 -2763 -1082
C -1.095 -1.773 -1.637 -417 5760 9457
C -2.199 -1.964 -0.705 476 -3232 -4045
Cl -3.313 -3.220 -1.245 -234 54 -50
C -2.374 -1.516 0.521 948 3562 2968
C -1.434 -0.479 0.957 -3865 -3250 201
H 3.196 -0.786 1.540 -986 573 -241
H 0.342 1.163 1.599 598 -134 372
H 0.751 1.926 -1.330 -103 128 600
H -0.426 2.536 -0.183 -1612 307 84
H 2.707 3.033 -0.042 1387 -661 -483
H 0.621 -0.556 -1.748 1186 667 -144
H -1.019 -2.191 -2.488 387 -3007 -5791
H -3.204 -1.700 1.193 -12 -510 -508
H -1.559 -0.028 1.893 -64 572 1151

**CS/C=C/c1ccc(C#N)cc1**

Energy above the relaxed shape: 1415 meV

21
positions, forces
C 2.674 0.005 -3.718 14 -12 10
S 1.460 -1.227 -3.212 -8 0 0
C 0.993 -0.564 -1.672 20 7 19
C -0.204 -0.795 -1.110 -157 -53 -49
C -0.602 -0.350 0.225 113 -348 -966
C 0.320 0.085 1.186 294 -1848 -4906
C -0.245 0.462 2.280 7554 3827 8454
C -1.464 0.534 2.741 -4691 -472 -236
C -1.901 0.988 4.027 442 42 3
N -2.257 1.356 5.067 -8 -55 -141
C -2.394 0.086 1.802 -1040 -92 28
C -1.961 -0.353 0.562 -34 -21 -47
H 2.200 0.964 -3.904 -9 17 -5
H 3.125 -0.359 -4.638 -3 -1 2
H 3.448 0.107 -2.961 4 0 -5
H 1.753 0.017 -1.162 6 3 -3
H -0.953 -1.332 -1.681 18 2 -16
H 1.378 0.059 0.971 -81 134 361
H 0.615 0.860 3.164 -2363 -1086 -2420
H -3.445 0.084 2.050 -83 -49 -98
H -2.684 -0.696 -0.166 12 6 15

**CC(=O)Nc1ccc(B(O)O)s1**

Energy above the relaxed shape: 3258 meV

20
positions, forces
C -1.724 2.449 0.548 -6 -23 -1
C -2.754 1.351 0.543 1 193 73
O -3.947 1.555 0.613 81 -75 -42
N -2.273 0.061 0.460 419 -97 428
C -0.929 -0.311 0.346 -6031 144 -6774
C 0.087 -0.419 1.027 -3102 4027 17080
C 1.287 -0.744 0.853 7104 -2374 -3483
C 1.309 -1.019 -0.495 965 -553 -1617
B 2.524 -1.525 -1.323 -17 -50 -283
O 2.462 -1.885 -2.639 86 -26 31
O 3.719 -1.612 -0.682 -39 2 11
S -0.249 -0.757 -1.175 203 -493 -2250
H -2.242 3.395 0.440 10 -9 -5
H -1.003 2.317 -0.257 1 6 -24
H -1.171 2.443 1.486 -4 -29 24
H -2.989 -0.647 0.403 86 -40 44
H -0.209 -0.102 2.362 702 -784 -3471
H 2.167 -0.846 1.470 -417 146 229
H 1.591 -1.828 -3.030 -27 20 11
H 4.409 -1.948 -1.259 -15 15 16